Acidities, calculated (gas phase, 298.15 K, ±0.02 eV)

CC(=O)NC(=O)C1CC1:

ion formed: atom, deprotonation enthalpy (eV)
- CC(=O)[N-]C(=O)C1CC1: N, 15.090
- [CH2-]C(=O)NC(=O)C1CC1: C, 15.807
- CC(=O)NC(=O)[C-]1CC1: C, 16.125

CC(=O)OC(=O)C1CC1:

- [CH2-]C(=O)OC(=O)C1CC1: C, 15.380
- CC(=O)OC(=O)[C-]1CC1: C, 15.916

CC(C)(C)C(=O)C1CC1:

- CC(C)(C)C(=O)[C-]1CC1: C, 16.427

CC(C)C(=O)C1CC1:

- C[C-](C)C(=O)C1CC1: C, 16.004
- CC(C)C(=O)[C-]1CC1: C, 16.439